**Enthalpies of homolysis (calculated, isolated molecules, 298.15 K, some bonds left out, ±0.5 kcal/mol)**

CC(C)(C)C(=O)C=CCO:

bond: radicals formed, enthalpy of homolysis (kcal/mol)
C-H: CC(C)(C)C(=O)C=C[CH]O + [H] (hydrogen atom), 76.0
C-O: [CH2]C=CC(=O)C(C)(C)C + [OH] (hydroxyl radical), 76.2
C-C: [CH3] (methyl radical) + C[C](C)C(=O)C=CCO, 77.6
C-C: C[C](C)C (tert-butyl radical) + O=[C]C=CCO, 79.7
C-C: CC(C)(C)[C]=O + [CH]=CCO, 94.9
C-C: [CH]=CC(=O)C(C)(C)C + [CH2]O, 99.3
C-H: [CH2]C(C)(C)C(=O)C=CCO + [H] (hydrogen atom), 101.6
O-H: CC(C)(C)C(=O)C=CC[O] + [H] (hydrogen atom), 105.3
C-H: CC(C)(C)C(=O)C=[C]CO + [H] (hydrogen atom), 106.1
C-H: CC(C)(C)C(=O)[C]=CCO + [H] (hydrogen atom), 106.3

CC(=O)NC1CCCC(C(C)=O)N1:

C-C: CC(=O)NC1CCC[CH]N1 + C[C]=O (acetyl radical), 77.3
C-C: CC(=O)NC1CCCC([C]=O)N1 + [CH3] (methyl radical), 85.1
C-C: [CH3] (methyl radical) + CC(=O)C1CCCC(N[C]=O)N1, 88.9
C-H: CC(=O)N[C]1CCCC(C(C)=O)N1 + [H] (hydrogen atom), 89.5
C-N: CC([NH])=O + CC(=O)C1CCC[CH]N1, 92.3
N-H: CC(=O)NC1CCCC(C(C)=O)[N]1 + [H] (hydrogen atom), 95.3
C-H: [CH2]C(=O)C1CCCC(NC(C)=O)N1 + [H] (hydrogen atom), 95.8
C-N: C[C]=O (acetyl radical) + CC(=O)C1CCCC([NH])N1, 98.4
C-H: [CH2]C(=O)NC1CCCC(C(C)=O)N1 + [H] (hydrogen atom), 98.5
C-H: CC(=O)NC1C[CH]CC(C(C)=O)N1 + [H] (hydrogen atom), 98.8
C-H: CC(=O)NC1CC[CH]C(C(C)=O)N1 + [H] (hydrogen atom), 99.5
C-H: CC(=O)NC1[CH]CCC(C(C)=O)N1 + [H] (hydrogen atom), 101.5
N-H: CC(=O)[N]C1CCCC(C(C)=O)N1 + [H] (hydrogen atom), 108.2

COc1ccc(CN(C)C(=O)CS)cc1:

C-O: [CH3] (methyl radical) + CN(Cc1ccc([O])cc1)C(=O)CS, 64.6
C-S: [CH2]C(=O)N(C)Cc1ccc(OC)cc1 + [SH] (sulfanyl radical), 70.9
C-N: [CH2]c1ccc(OC)cc1 + C[N]C(=O)CS, 77.9
C-C: COc1ccc(CN(C)[C]=O)cc1 + [CH2]S, 78.4
C-H: COc1ccc(CN(C)C(=O)[CH]S)cc1 + [H] (hydrogen atom), 84.6
C-H: COc1ccc([CH]N(C)C(=O)CS)cc1 + [H] (hydrogen atom), 85.7
S-H: COc1ccc(CN(C)C(=O)C[S])cc1 + [H] (hydrogen atom), 87.5
C-N: COc1ccc(C[N]C(=O)CS)cc1 + [CH3] (methyl radical), 88.9
C-N: C[N]Cc1ccc(OC)cc1 + O=[C]CS, 92.3
C-H: [CH2]N(Cc1ccc(OC)cc1)C(=O)CS + [H] (hydrogen atom), 93.1
C-C: COc1cc[c]cc1 + [CH2]N(C)C(=O)CS, 96.8
C-H: [CH2]Oc1ccc(CN(C)C(=O)CS)cc1 + [H] (hydrogen atom), 97.6
C-O: C[O] (methoxy radical) + CN(Cc1cc[c]cc1)C(=O)CS, 101.9
C-H: COc1c[c]c(CN(C)C(=O)CS)cc1 + [H] (hydrogen atom), 112.4
C-H: COc1[c]cc(CN(C)C(=O)CS)cc1 + [H] (hydrogen atom), 112.9

O=CCCCCCC1CC1:

C-C: [CH2]C=O + [CH2]CCCC1CC1, 82.7
C-C: [CH]=O (formyl radical) + [CH2]CCCCC1CC1, 83.8
C-C: [CH2]CCCC=O + [CH2]C1CC1, 86.4
C-C: [CH2]CC=O + [CH2]CCC1CC1, 88.9
C-C: [CH2]CCC=O + [CH2]CC1CC1, 89.0
C-H: O=[C]CCCCCC1CC1 + [H] (hydrogen atom), 89.1
C-H: O=C[CH]CCCCC1CC1 + [H] (hydrogen atom), 90.5
C-H: O=CCCCC[CH]C1CC1 + [H] (hydrogen atom), 96.9
C-C: [CH2]CCCCC=O + [CH]1CC1, 98.4
C-H: O=CCC[CH]CCC1CC1 + [H] (hydrogen atom), 98.9
C-H: O=CCCC[CH]CC1CC1 + [H] (hydrogen atom), 99.1
C-H: O=CC[CH]CCCC1CC1 + [H] (hydrogen atom), 99.6
C-H: O=CCCCCC[C]1CC1 + [H] (hydrogen atom), 106.2
C-H: O=CCCCCCC1[CH]C1 + [H] (hydrogen atom), 108.7

NCCC(Cl)Cc1ccccc1:

C-C: NCC[CH]Cl + [CH2]c1ccccc1 (benzyl radical), 76.8
C-C: [CH2]N + [CH2]C(Cl)Cc1ccccc1, 83.2
C-N: [NH2] (amino radical) + [CH2]CC(Cl)Cc1ccccc1, 86.2
C-Cl: NCC[CH]Cc1ccccc1 + [Cl] (chlorine atom), 86.2
C-H: NCCC(Cl)[CH]c1ccccc1 + [H] (hydrogen atom), 89.7
C-C: [CH2]CN + Cl[CH]Cc1ccccc1, 89.8
C-H: N[CH]CC(Cl)Cc1ccccc1 + [H] (hydrogen atom), 92.3
C-H: NCC[C](Cl)Cc1ccccc1 + [H] (hydrogen atom), 96.2
C-H: NC[CH]C(Cl)Cc1ccccc1 + [H] (hydrogen atom), 99.6
N-H: [NH]CCC(Cl)Cc1ccccc1 + [H] (hydrogen atom), 100.4
C-C: [CH2]C(Cl)CCN + [c]1ccccc1 (phenyl radical), 103.1
C-H: NCCC(Cl)Cc1c[c]ccc1 + [H] (hydrogen atom), 112.5
C-H: NCCC(Cl)Cc1[c]cccc1 + [H] (hydrogen atom), 113.1
C-H: NCCC(Cl)Cc1cc[c]cc1 + [H] (hydrogen atom), 113.4

N#CC1COC(C#N)C1:

C-H: N#C[C]1CC(C#N)CO1 + [H] (hydrogen atom), 85.7
C-H: N#C[C]1COC(C#N)C1 + [H] (hydrogen atom), 90.0
C-H: N#CC1[CH]OC(C#N)C1 + [H] (hydrogen atom), 96.1
C-H: N#CC1[CH]C(C#N)OC1 + [H] (hydrogen atom), 100.9
C-C: N#CC1C[CH]OC1 + [C]#N, 110.9
C-C: [C]#N + N#CC1C[CH]CO1, 115.7

FC(F)(F)OC1CC1 (trifluoromethoxycyclopropane):

C-O: F[C](F)F + [O]C1CC1, 92.0
C-O: [O]C(F)(F)F + [CH]1CC1, 106.8
C-H: FC(F)(F)O[C]1CC1 + [H] (hydrogen atom), 106.9
C-H: FC(F)(F)OC1[CH]C1 + [H] (hydrogen atom), 109.3
C-F: [F] (fluorine atom) + F[C](F)OC1CC1, 128.2

C#CCNC(=O)NCCc1ccccc1:

C-C: C#CCNC(=O)N[CH2] + [CH2]c1ccccc1 (benzyl radical), 73.2
C-N: C#C[CH2] + [NH]C(=O)NCCc1ccccc1, 77.5
C-H: C#C[CH]NC(=O)NCCc1ccccc1 + [H] (hydrogen atom), 81.9
C-H: C#CCNC(=O)NC[CH]c1ccccc1 + [H] (hydrogen atom), 90.7
C-N: C#CCNC([NH])=O + [CH2]Cc1ccccc1, 93.3
C-H: C#CCNC(=O)N[CH]Cc1ccccc1 + [H] (hydrogen atom), 94.5
C-N: C#CC[NH] + O=[C]NCCc1ccccc1, 94.6
C-N: C#CCN[C]=O + [NH]CCc1ccccc1, 95.9
N-H: C#CC[N]C(=O)NCCc1ccccc1 + [H] (hydrogen atom), 102.5
N-H: C#CCNC(=O)[N]CCc1ccccc1 + [H] (hydrogen atom), 103.6
C-C: C#CCNC(=O)NC[CH2] + [c]1ccccc1 (phenyl radical), 105.1
C-H: C#CCNC(=O)NCCc1[c]cccc1 + [H] (hydrogen atom), 112.4
C-H: C#CCNC(=O)NCCc1c[c]ccc1 + [H] (hydrogen atom), 112.5
C-H: C#CCNC(=O)NCCc1cc[c]cc1 + [H] (hydrogen atom), 112.9
C-C: [C]#C + [CH2]NC(=O)NCCc1ccccc1, 116.4
C-H: [C]#CCNC(=O)NCCc1ccccc1 + [H] (hydrogen atom), 133.5